Distorted molecules, calculated positions (Å), displacements from the relaxed shape (Å), forces (eV/Å, ±0.009) and work on the way back, half of force times distance (eV). Atoms in the order of the SMILES, hydrogens last

C/C(=C\c1ccc([N+](=O)[O-])cc1)c1ccncc1:

| atom | x (Å) | y (Å) | z (Å) | dx (Å) | dy (Å) | dz (Å) | Fx (eV/Å) | Fy (eV/Å) | Fz (eV/Å) | work (eV) |
| --- | --- | --- | --- | --- | --- | --- | --- | --- | --- | --- |
| C1 | -0.521 | -0.242 | -1.876 | -0.013 | 0.027 | 0.077 | 0.627 | -1.379 | -3.938 | 0.174 |
| C2 | -0.451 | -0.981 | -0.662 | -0.025 | -0.049 | -0.057 | 2.849 | 8.925 | 5.025 | 0.397 |
| C3 | -0.014 | -0.291 | 0.581 | -0.037 | 0.035 | 0.071 | -0.460 | 10.218 | -17.628 | 0.438 |
| C4 | 0.551 | 1.161 | 0.697 | 0.060 | 0.102 | 0.045 | -2.459 | -6.611 | -1.178 | 0.437 |
| C5 | -0.124 | 2.132 | 0.073 | 0.018 | -0.009 | 0.043 | -0.886 | 3.397 | -1.473 | 0.055 |
| C6 | 0.311 | 3.467 | 0.126 | -0.011 | 0.029 | -0.080 | -1.143 | 0.366 | 0.944 | 0.026 |
| C7 | 1.435 | 3.652 | 0.977 | 0.009 | 0.009 | -0.040 | -2.712 | 2.810 | -2.764 | -0.056 |
| N8 | 1.946 | 5.070 | 1.125 | 0.023 | 0.060 | -0.079 | 6.302 | -11.331 | 8.232 | 0.593 |
| O9 | 1.435 | 5.874 | 0.597 | 0.090 | -0.035 | -0.015 | -4.960 | 9.589 | -5.816 | 0.347 |
| O10 | 2.891 | 5.081 | 1.992 | 0.004 | -0.085 | 0.053 | -1.153 | 1.443 | -1.676 | 0.108 |
| C11 | 1.934 | 2.621 | 1.626 | -0.135 | 0.021 | -0.042 | 7.712 | -0.524 | 4.970 | 0.630 |
| C12 | 1.658 | 1.315 | 1.435 | 0.071 | 0.001 | -0.051 | 0.050 | -1.836 | 1.585 | 0.040 |
| C13 | -0.849 | -2.255 | -0.657 | 0.023 | 0.087 | -0.123 | 1.472 | -3.811 | 3.617 | 0.371 |
| C14 | -1.856 | -2.819 | -1.286 | 0.033 | -0.004 | 0.079 | -6.602 | -1.509 | -6.151 | 0.349 |
| C15 | -2.448 | -4.176 | -1.176 | -0.141 | -0.041 | 0.075 | 3.893 | 3.600 | 0.161 | 0.342 |
| N16 | -1.769 | -5.022 | -0.320 | 0.012 | -0.009 | 0.076 | -4.638 | -0.787 | -3.055 | 0.140 |
| C17 | -0.837 | -4.528 | 0.350 | -0.044 | 0.036 | -0.033 | 5.668 | 1.168 | 3.120 | 0.155 |
| C18 | -0.235 | -3.097 | 0.199 | 0.075 | 0.166 | -0.152 | 0.727 | -5.804 | 4.638 | 0.807 |
| H19 | 0.192 | 0.555 | -2.063 | 0.041 | -0.038 | -0.054 | -0.304 | 0.295 | 0.522 | 0.026 |
| H20 | -1.541 | -0.013 | -2.192 | -0.019 | -0.081 | -0.019 | 0.130 | 0.378 | 0.023 | 0.017 |
| H21 | -0.185 | -1.069 | -2.596 | 0.041 | -0.094 | 0.136 | -0.505 | 1.324 | 0.008 | 0.072 |
| H22 | -0.030 | -0.849 | 1.205 | -0.099 | 0.066 | -0.214 | 0.075 | -11.312 | 14.514 | 1.930 |
| H23 | -1.014 | 1.959 | -0.497 | 0.008 | -0.016 | 0.076 | -0.302 | -0.413 | 0.029 | -0.003 |
| H24 | -0.437 | 4.283 | -0.206 | -0.275 | 0.003 | 0.055 | 1.982 | -1.219 | 0.256 | 0.267 |
| H25 | 2.929 | 2.753 | 2.393 | 0.009 | -0.054 | 0.096 | -2.983 | 0.320 | -2.297 | 0.132 |
| H26 | 2.093 | 0.391 | 1.966 | 0.022 | -0.099 | -0.024 | -0.373 | 2.033 | -0.819 | 0.095 |
| H27 | -2.279 | -2.101 | -2.165 | 0.090 | 0.066 | -0.081 | 0.368 | -1.976 | 2.093 | 0.133 |
| H28 | -3.155 | -4.423 | -1.967 | -0.049 | 0.083 | -0.085 | -0.028 | -0.591 | 0.817 | 0.059 |
| H29 | -0.318 | -5.431 | 1.050 | 0.042 | -0.146 | -0.013 | -0.922 | 3.138 | -1.547 | 0.238 |
| H30 | 0.570 | -2.917 | 1.032 | 0.057 | 0.069 | 0.037 | -1.425 | 0.096 | -2.215 | 0.078 |

Sum of the work: 8.401 eV. Energy above the relaxed shape: 8.124 eV

C#C/C=C\S[C@H](C=C)C(C)=O:

| atom | x (Å) | y (Å) | z (Å) | dx (Å) | dy (Å) | dz (Å) | Fx (eV/Å) | Fy (eV/Å) | Fz (eV/Å) | work (eV) |
| --- | --- | --- | --- | --- | --- | --- | --- | --- | --- | --- |
| C1 | -1.354 | -1.885 | -3.999 | -0.161 | 0.132 | -0.042 | 0.196 | -0.587 | 5.425 | 0.168 |
| C2 | -1.454 | -1.912 | -2.693 | 0.031 | 0.010 | 0.095 | 1.171 | -0.434 | -10.944 | 0.504 |
| C3 | -1.814 | -1.922 | -1.442 | 0.001 | -0.123 | -0.030 | 0.561 | 3.096 | 7.560 | 0.304 |
| C4 | -1.123 | -1.073 | -0.483 | -0.009 | -0.039 | 0.074 | -2.356 | -1.568 | 0.506 | -0.060 |
| S5 | 0.201 | -0.082 | -1.012 | -0.064 | 0.012 | 0.045 | -0.279 | -0.173 | 0.159 | -0.011 |
| C6 | 0.798 | 0.546 | 0.597 | -0.050 | 0.005 | 0.036 | 6.497 | -0.135 | -2.339 | 0.205 |
| C7 | 1.377 | -0.591 | 1.422 | 0.030 | -0.056 | -0.042 | -2.939 | 0.090 | 0.489 | 0.057 |
| C8 | 2.693 | -0.749 | 1.632 | 0.061 | -0.084 | -0.160 | -0.646 | -1.884 | 3.506 | 0.221 |
| C9 | -0.214 | 1.396 | 1.139 | 0.075 | 0.038 | -0.023 | -0.335 | -0.404 | -1.502 | 0.003 |
| C10 | -0.396 | 2.740 | 0.552 | 0.028 | -0.035 | -0.129 | -0.372 | 1.661 | 8.799 | 0.602 |
| O11 | -0.984 | 0.821 | 1.849 | 0.060 | -0.043 | -0.121 | -2.007 | 0.231 | 2.180 | 0.197 |
| H12 | -0.917 | -2.234 | -4.934 | 0.019 | -0.132 | 0.049 | -0.395 | 0.451 | 0.603 | 0.019 |
| H13 | -2.708 | -2.329 | -1.005 | -0.034 | 0.012 | 0.039 | -0.221 | -0.587 | -0.405 | 0.008 |
| H14 | -1.527 | -0.978 | 0.665 | -0.117 | -0.023 | 0.184 | 1.138 | -0.236 | -3.126 | 0.351 |
| H15 | 1.794 | 1.157 | 0.248 | 0.131 | -0.051 | -0.026 | -2.389 | -0.988 | 0.537 | 0.138 |
| H16 | 0.423 | -1.145 | 1.837 | -0.183 | 0.072 | -0.020 | 2.727 | 0.258 | -0.495 | 0.235 |
| H17 | 3.360 | 0.090 | 1.411 | -0.021 | 0.072 | -0.002 | 0.111 | -0.737 | -0.223 | 0.027 |
| H18 | 2.972 | -1.598 | 2.506 | 0.006 | -0.141 | 0.062 | -0.332 | 2.409 | -2.856 | 0.259 |
| H19 | -0.342 | 2.862 | -0.409 | 0.005 | 0.047 | -0.004 | -0.272 | 0.359 | -5.381 | -0.019 |
| H20 | -1.273 | 3.116 | 1.183 | 0.098 | -0.073 | 0.174 | 0.524 | -0.138 | -1.862 | 0.131 |
| H21 | 0.411 | 3.388 | 1.014 | 0.017 | 0.021 | -0.079 | -0.379 | -0.684 | -0.633 | -0.015 |

Sum of the work: 3.326 eV. Energy above the relaxed shape: 3.373 eV